# Dog cut from different solids and heated, 1.5 ps at each temperature, calculated

| cut from | atoms | 300 K | 700 K | 1100 K | 1600 K | 2200 K |
| --- | --- | --- | --- | --- | --- | --- |
| lithium fluoride | Li23F23 | loses its shape without heat | loses its shape without heat | loses its shape without heat | loses its shape without heat | loses its shape without heat |
| silicon | H42Si29 | holds its shape | holds its shape | holds its shape | holds its shape | holds its shape |
| potassium bromide | K23Br23 | holds its shape | bends but holds | rearranges | loses its order | loses its order and sheds a piece |
| silicon carbide | C14H36Si12 | holds its shape | holds its shape | holds its shape | holds its shape | holds its shape |
| silver | Ag40 | loses its shape without heat | loses its shape without heat | loses its shape without heat | loses its shape without heat | loses its shape without heat |
| germanium | Ge28H38 | holds its shape | holds its shape | holds its shape | holds its shape | bends but holds |
| copper | Cu46 | loses its shape without heat | loses its shape without heat | loses its shape without heat | loses its shape without heat | loses its shape without heat |
| magnesium oxide | Mg22O22 | holds its shape | holds its shape | holds its shape | holds its shape | holds its shape |
| gold | Au52 | loses its shape without heat | loses its shape without heat | loses its shape without heat | loses its shape without heat | loses its shape without heat |
| zinc oxide | Zn11O11 | loses its shape without heat | loses its shape without heat | loses its shape without heat | loses its shape without heat | loses its shape without heat |
| zinc sulfide | Zn10S10 | loses its shape without heat | loses its shape without heat | loses its shape without heat | loses its shape without heat | loses its shape without heat |
| table salt | Na20Cl20 | loses its shape without heat | loses its shape without heat | loses its shape without heat | loses its shape without heat | loses its shape without heat |
| gallium nitride | Ga11N11 | bends but holds | bends but holds | bends but holds | bends but holds | rearranges |
| calcium oxide | Ca23O23 | loses its shape without heat | loses its shape without heat | loses its shape without heat | loses its shape without heat | loses its shape without heat |
| silver chloride | Ag20Cl20 | loses its shape without heat | loses its shape without heat | loses its shape without heat | loses its shape without heat | loses its shape without heat |
| diamond | C32H40 | holds its shape | holds its shape | holds its shape | holds its shape | holds its shape |

# Dumbbell cut from potassium bromide, K12Br12, heated, 1.5 ps at each temperature

| temperature (K) | bonds left from before heating | pieces | outcome |
| --- | --- | --- | --- |
| 300 | 100% | 1 | bends but holds |
| 700 | 98% | 1 | bends but holds |
| 1100 | 91% | 1 | bends but holds |
| 1600 | 65% | 1 | loses its order |
| 2200 | 56% | 1 | loses its order |

Relaxed (Å):
Br (-7.76, -3.65, -3.71); K (-6.53, -1.25, -5.11); Br (-6.44, 0.66, -2.77); K (-5.16, -5.22, -3.78); Br (-4.40, -5.11, -0.85); Br (-3.67, -2.36, -4.08); K (-5.96, -2.23, -1.30); K (-1.98, -3.30, -1.43); K (-3.35, 0.68, -2.73); Br (-3.27, -0.85, 0.05); Br (0.98, -2.44, -0.54); Br (-0.57, 2.12, -2.23); K (-0.46, 0.36, 0.32); K (2.39, -1.96, 2.17); K (2.39, 2.37, -1.62); Br (2.59, 1.07, 1.32); K (3.93, -2.39, -1.83); Br (5.21, -2.58, 1.19); Br (4.86, 0.67, -2.37); K (5.76, 0.52, 0.70); Br (6.75, -3.32, -2.95); K (7.97, -3.21, -0.11); K (7.67, -0.37, -3.18); Br (8.68, -0.19, -0.26)

# Spider cut from potassium bromide, K35Br35

Root-mean-square spreads of the atoms along three axes (Å): as cut 6.3 × 5.9 × 2.6, relaxed 4.9 × 4.1 × 2.6

Energy released: 34.5 eV, ±2%

# Stool cut from potassium bromide, K15Br15

Root-mean-square spreads of the atoms along three axes (Å): as cut 4.2 × 3.8 × 2.7, relaxed 3.8 × 2.7 × 2.0

Energy released: 8.2 eV, ±2%